Enthalpies of homolysis, calculated (isolated molecules, 298.15 K, some bonds left out, ±0.02 eV)

**CC(C)N1CCCC2CCCC21**

| bond | radicals formed | enthalpy of homolysis (eV) |
| --- | --- | --- |
| C-N | C[CH]C (isopropyl radical) + C1C[N]C2CCCC2C1 | 3.310 |
| C-C | [CH3] (methyl radical) + C[CH]N1CCCC2CCCC21 | 3.482 |
| C-H | CC(C)N1CCCC2CCC[C]21 + [H] (hydrogen atom) | 3.823 |
| C-H | CC(C)N1[CH]CCC2CCCC21 + [H] (hydrogen atom) | 3.912 |
| C-H | C[C](C)N1CCCC2CCCC21 + [H] (hydrogen atom) | 3.955 |
| C-H | CC(C)N1CCC[C]2CCCC21 + [H] (hydrogen atom) | 4.098 |
| C-H | CC(C)N1CCCC2C[CH]CC21 + [H] (hydrogen atom) | 4.136 |
| C-H | CC(C)N1CCCC2[CH]CCC21 + [H] (hydrogen atom) | 4.189 |
| C-H | CC(C)N1CCCC2CC[CH]C21 + [H] (hydrogen atom) | 4.223 |
| C-H | CC(C)N1CC[CH]C2CCCC21 + [H] (hydrogen atom) | 4.266 |
| C-H | CC(C)N1C[CH]CC2CCCC21 + [H] (hydrogen atom) | 4.303 |
| C-H | [CH2]C(C)N1CCCC2CCCC21 + [H] (hydrogen atom) | 4.364 |

**CSC#[N+][O-]**

| bond | radicals formed | enthalpy of homolysis (eV) |
| --- | --- | --- |
| C-S | [CH3] (methyl radical) + [O-][N+]#C[S] | 2.568 |
| C-S | C[S] + [C]#[N+][O-] | 3.354 |
| C-H | [CH2]SC#[N+][O-] + [H] (hydrogen atom) | 4.191 |

**COP(=O)(OC)OCCCC(=O)O**

| bond | radicals formed | enthalpy of homolysis (eV) |
| --- | --- | --- |
| C-C | [CH2]COP(=O)(OC)OC + [CH2]C(=O)O | 3.835 |
| C-O | [CH3] (methyl radical) + COP([O])(=O)OCCCC(=O)O | 3.945 |
| C-C | [CH2]OP(=O)(OC)OC + [CH2]CC(=O)O | 3.964 |
| C-O | COP([O])(=O)OC + [CH2]CCC(=O)O | 4.046 |
| C-C | [CH2]CCOP(=O)(OC)OC + O=[C]O | 4.076 |
| C-H | COP(=O)(OC)OCC[CH]C(=O)O + [H] (hydrogen atom) | 4.134 |
| C-H | COP(=O)(OC)O[CH]CCC(=O)O + [H] (hydrogen atom) | 4.295 |
| C-H | [CH2]OP(=O)(OC)OCCCC(=O)O + [H] (hydrogen atom) | 4.330 |
| C-H | COP(=O)(OC)OC[CH]CC(=O)O + [H] (hydrogen atom) | 4.385 |
| C-O | COP(=O)(OC)OCCC[C]=O + [OH] (hydroxyl radical) | 4.747 |
| O-H | COP(=O)(OC)OCCCC([O])=O + [H] (hydrogen atom) | 4.747 |
| O-P | C[O] (methoxy radical) + CO[P](=O)OCCCC(=O)O | 4.884 |
| O-P | CO[P](=O)OC + [O]CCCC(=O)O | 4.900 |

**O=C(CF)c1cccc(Br)c1**

| bond | radicals formed | enthalpy of homolysis (eV) |
| --- | --- | --- |
| C-Br | O=C(CF)c1c[c]ccc1 + [Br] (bromine atom) | 3.539 |
| C-C | O=[C]c1cccc(Br)c1 + [CH2]F | 3.550 |
| C-H | O=C([CH]F)c1cccc(Br)c1 + [H] (hydrogen atom) | 3.931 |
| C-C | O=[C]CF + Brc1c[c]ccc1 | 4.206 |
| C-F | [CH2]C(=O)c1cccc(Br)c1 + [F] (fluorine atom) | 4.441 |
| C-H | O=C(CF)c1[c]ccc(Br)c1 + [H] (hydrogen atom) | 4.879 |
| C-H | O=C(CF)c1[c]c(Br)ccc1 + [H] (hydrogen atom) | 4.899 |
| C-H | O=C(CF)c1c[c]cc(Br)c1 + [H] (hydrogen atom) | 4.902 |
| C-H | O=C(CF)c1cc[c]c(Br)c1 + [H] (hydrogen atom) | 4.952 |

**CN=NCOC(C)=O**

| bond | radicals formed | enthalpy of homolysis (eV) |
| --- | --- | --- |
| C-N | CN=[N] + [CH2]OC(C)=O | 2.293 |
| C-N | [CH3] (methyl radical) + CC(=O)OCN=[N] | 2.364 |
| C-O | [CH2]N=NC + CC([O])=O | 3.306 |
| C-H | CN=N[CH]OC(C)=O + [H] (hydrogen atom) | 3.613 |
| C-H | [CH2]N=NCOC(C)=O + [H] (hydrogen atom) | 3.827 |
| C-C | CN=NCO[C]=O + [CH3] (methyl radical) | 4.134 |
| C-H | [CH2]C(=O)OCN=NC + [H] (hydrogen atom) | 4.281 |

**COc1nccc(Cc2ccccc2)n1**

| bond | radicals formed | enthalpy of homolysis (eV) |
| --- | --- | --- |
| C-O | [CH3] (methyl radical) + [O]c1nccc(Cc2ccccc2)n1 | 3.451 |
| C-H | COc1nccc([CH]c2ccccc2)n1 + [H] (hydrogen atom) | 3.558 |
| C-C | COc1n[c]ccn1 + [CH2]c1ccccc1 (benzyl radical) | 3.792 |
| C-C | [CH2]c1ccnc(OC)n1 + [c]1ccccc1 (phenyl radical) | 4.030 |
| C-H | [CH2]Oc1nccc(Cc2ccccc2)n1 + [H] (hydrogen atom) | 4.276 |
| C-H | COc1n[c]cc(Cc2ccccc2)n1 + [H] (hydrogen atom) | 4.634 |
| C-O | C[O] (methoxy radical) + [c]1nccc(Cc2ccccc2)n1 | 4.657 |
| C-H | COc1nccc(Cc2[c]cccc2)n1 + [H] (hydrogen atom) | 4.878 |
| C-H | COc1nccc(Cc2c[c]ccc2)n1 + [H] (hydrogen atom) | 4.881 |
| C-H | COc1nccc(Cc2cc[c]cc2)n1 + [H] (hydrogen atom) | 4.895 |
| C-H | COc1nc[c]c(Cc2ccccc2)n1 + [H] (hydrogen atom) | 5.015 |